# Conformers (calculated, isolated molecules, atoms numbered as in the SMILES, hydrogens last, ±0.004 eV)

## C[P@@](CC(=O)O)c1cccnc1

conformer	shape	relative energy (eV)
1	C1-P2-C3-C4 74°; P2-C3-C4-O5 102°; C3-C4-O6-H18 177°; C1-P2-C7-C8 -177°	0.000
2	C1-P2-C3-C4 67°; P2-C3-C4-O5 97°; C3-C4-O6-H18 179°; C1-P2-C7-C8 -2°	0.018
3	C1-P2-C3-C4 -75°; P2-C3-C4-O5 81°; C3-C4-O6-H18 177°; C1-P2-C7-C8 162°	0.029
4	C1-P2-C3-C4 -79°; P2-C3-C4-O5 -94°; C3-C4-O6-H18 -179°; C1-P2-C7-C8 136°	0.051
5	C1-P2-C3-C4 177°; P2-C3-C4-O5 5°; C3-C4-O6-H18 180°; C1-P2-C7-C8 170°	0.056

## C[P@@](CC(=O)OC(F)(F)F)c1nc(OC(F)(F)F)nnc1C#N

conformer	shape	relative energy (eV)
1	C1-P2-C3-C4 50°; P2-C3-C4-O5 76°; C3-C4-O6-C7 174°; C4-O6-C7-F8 62°; C1-P2-C11-N12 12°	0.000
2	C1-P2-C3-C4 51°; P2-C3-C4-O5 74°; C3-C4-O6-C7 176°; C4-O6-C7-F8 -61°; C1-P2-C11-N12 15°	0.013
3	C1-P2-C3-C4 53°; P2-C3-C4-O5 0°; C3-C4-O6-C7 178°; C4-O6-C7-F8 -180°; C1-P2-C11-N12 -132°	0.040
4	C1-P2-C3-C4 61°; P2-C3-C4-O5 -37°; C3-C4-O6-C7 -178°; C4-O6-C7-F8 59°; C1-P2-C11-N12 -124°	0.048

## C[P@@](CC(=O)Oc1ccccc1)c1ccnnn1

conformer	shape	relative energy (eV)
1	C1-P2-C3-C4 45°; P2-C3-C4-O5 -90°; C3-C4-O6-C7 -175°; C4-O6-C7-C8 -94°; C1-P2-C13-C14 -172°	0.000
2	C1-P2-C3-C4 74°; P2-C3-C4-O5 100°; C3-C4-O6-C7 173°; C4-O6-C7-C8 -95°; C1-P2-C13-C14 -166°	0.005
3	C1-P2-C3-C4 66°; P2-C3-C4-O5 -38°; C3-C4-O6-C7 -175°; C4-O6-C7-C8 80°; C1-P2-C13-C14 48°	0.008
4	C1-P2-C3-C4 66°; P2-C3-C4-O5 -39°; C3-C4-O6-C7 -174°; C4-O6-C7-C8 90°; C1-P2-C13-C14 45°	0.009
5	C1-P2-C3-C4 173°; P2-C3-C4-O5 -20°; C3-C4-O6-C7 177°; C4-O6-C7-C8 -100°; C1-P2-C13-C14 136°	0.090

## C[P@@](CC(=O)c1onc2c1CSCN2)[C@@H](O)C(=O)CO

conformer	shape	relative energy (eV)
1	C1-P2-C3-C4 68°; P2-C3-C4-O5 94°; C3-C4-C6-O7 -21°; C1-P2-C15-O16 -36°; P2-C15-O16-H32 108°; hydrogen bond O16-H···O18 1.99 Å	0.000
2	C1-P2-C3-C4 -75°; P2-C3-C4-O5 13°; C3-C4-C6-O7 0°; C1-P2-C15-O16 -55°; P2-C15-O16-H32 120°; hydrogen bond O16-H···O18 1.99 Å; hydrogen bond O20-H···O18 2.04 Å	0.048
3	C1-P2-C3-C4 -77°; P2-C3-C4-O5 -83°; C3-C4-C6-O7 2°; C1-P2-C15-O16 -56°; P2-C15-O16-H32 119°; hydrogen bond O16-H···O18 2.00 Å; hydrogen bond O20-H···O18 2.05 Å	0.052
4	C1-P2-C3-C4 -173°; P2-C3-C4-O5 -16°; C3-C4-C6-O7 -7°; C1-P2-C15-O16 91°; P2-C15-O16-H32 65°; hydrogen bond O16-H···O20 2.03 Å; hydrogen bond O20-H···O5 2.05 Å	0.059
5	C1-P2-C3-C4 -82°; P2-C3-C4-O5 89°; C3-C4-C6-O7 -2°; C1-P2-C15-O16 175°; P2-C15-O16-H32 -37°; hydrogen bond O20-H···O18 2.02 Å	0.123

## C[P@@](CC(=O)c1onc2c1CSCN2)[C@H](O)C(=O)CO

conformer	shape	relative energy (eV)
1	C1-P2-C3-C4 68°; P2-C3-C4-O5 -86°; C3-C4-C6-O7 10°; C1-P2-C15-O16 -36°; P2-C15-O16-H32 -145°; hydrogen bond O16-H···O18 1.94 Å; hydrogen bond O20-H···N8 2.19 Å	0.000
2	C1-P2-C3-C4 47°; P2-C3-C4-O5 97°; C3-C4-C6-O7 -15°; C1-P2-C15-O16 -45°; P2-C15-O16-H32 -110°; hydrogen bond O16-H···O18 2.05 Å; hydrogen bond O20-H···O18 2.04 Å	0.063
3	C1-P2-C3-C4 -79°; P2-C3-C4-O5 -85°; C3-C4-C6-O7 8°; C1-P2-C15-O16 -48°; P2-C15-O16-H32 -122°; hydrogen bond O16-H···O18 2.00 Å; hydrogen bond O20-H···O18 2.05 Å	0.083
4	C1-P2-C3-C4 35°; P2-C3-C4-O5 81°; C3-C4-C6-O7 0°; C1-P2-C15-O16 -172°; P2-C15-O16-H32 -92°; hydrogen bond O16-H···O18 2.14 Å; hydrogen bond O20-H···O18 2.07 Å	0.118
5	C1-P2-C3-C4 158°; P2-C3-C4-O5 -114°; C3-C4-C6-O7 19°; C1-P2-C15-O16 -59°; P2-C15-O16-H32 -106°; hydrogen bond O16-H···O18 2.09 Å	0.159